## Calculated conformers (gas phase, atoms numbered as in the SMILES, hydrogens last, ±0.1 kcal/mol)

### COc1ccnnc1C(=O)Nc1cnc2ccccc2c1

conformer: shape, relative energy (kcal/mol)
- 1: C1-O2-C3-C4 0°; N7-C8-C9-O10 -180°; C8-C9-N11-C12 180°; C9-N11-C12-C13 180°; hydrogen bond N11-H···N7 2.05 Å, 0.00
- 2: C1-O2-C3-C4 1°; N7-C8-C9-O10 -179°; C8-C9-N11-C12 -179°; C9-N11-C12-C13 -1°; hydrogen bond N11-H···N7 2.04 Å, 1.73
- 3: C1-O2-C3-C4 -107°; N7-C8-C9-O10 176°; C8-C9-N11-C12 -180°; C9-N11-C12-C13 -179°; hydrogen bond N11-H···N7 2.04 Å, 2.56
- 4: C1-O2-C3-C4 145°; N7-C8-C9-O10 155°; C8-C9-N11-C12 175°; C9-N11-C12-C13 6°; hydrogen bond N11-H···N7 2.08 Å, 3.72
- 5: C1-O2-C3-C4 -103°; N7-C8-C9-O10 172°; C8-C9-N11-C12 179°; C9-N11-C12-C13 6°; hydrogen bond N11-H···N7 2.04 Å, 4.23

### COc1ccnnc1C(=O)[N+](=O)[O-]

- 1: C1-O2-C3-C4 -1°; N7-C8-C9-O10 -170°; C8-C9-N11-O12 -100°, 0.00
- 2: C1-O2-C3-C4 -1°; N7-C8-C9-O10 -163°; C8-C9-N11-O12 75°, 0.02
- 3: C1-O2-C3-C4 -6°; N7-C8-C9-O10 -49°; C8-C9-N11-O12 153°, 0.40

### COc1ccnnc1SC

- 1: C1-O2-C3-C4 0°; N7-C8-S9-C10 0°, 0.00
- 2: C1-O2-C3-C4 91°; N7-C8-S9-C10 -2°, 4.06
- 3: C1-O2-C3-C4 -82°; N7-C8-S9-C10 3°, 4.09

### COc1ccsc1/C=C\C1CCNCC1

- 1: C1-O2-C3-C4 0°; S6-C7-C8-C9 -10°; C8-C9-C10-C11 -145°; C9 on C10 equatorial, 0.00
- 2: C1-O2-C3-C4 -1°; S6-C7-C8-C9 -136°; C8-C9-C10-C11 -117°; C9 on C10 equatorial, 0.97
- 3: C1-O2-C3-C4 92°; S6-C7-C8-C9 -14°; C8-C9-C10-C11 -143°; C9 on C10 equatorial, 1.29
- 4: C1-O2-C3-C4 -105°; S6-C7-C8-C9 -131°; C8-C9-C10-C11 -120°; C9 on C10 equatorial, 1.79

### COc1ccsc1/C=C\c1ccccc1

- 1: C1-O2-C3-C4 -5°; S6-C7-C8-C9 -11°; C8-C9-C10-C11 -60°, 0.00
- 2: C1-O2-C3-C4 23°; S6-C7-C8-C9 -139°; C8-C9-C10-C11 -141°, 0.55

### COc1ccsc1S(=O)(=O)c1ccc(C=O)cc1

- 1: C1-O2-C3-C4 1°; S6-C7-S8-O9 -3°; C7-S8-C11-C12 93°; C13-C14-C15-O16 -1°, 0.00
- 2: C1-O2-C3-C4 3°; S6-C7-S8-O9 -137°; C7-S8-C11-C12 91°; C13-C14-C15-O16 -179°, 0.08
- 3: C1-O2-C3-C4 2°; S6-C7-S8-O9 -135°; C7-S8-C11-C12 -82°; C13-C14-C15-O16 2°, 0.09
- 4: C1-O2-C3-C4 -84°; S6-C7-S8-O9 138°; C7-S8-C11-C12 89°; C13-C14-C15-O16 0°, 0.99